Computed conformers (isolated molecules, atoms numbered as in the SMILES, hydrogens last, ±0.1 kcal/mol)

**O=C(O)[C@H](OC(F)(F)F)Sc1ncno1**

conformer: shape | ΔE (kcal/mol)
- 1: O1-C2-O3-H16 -166°; O1-C2-C4-O5 -139°; C2-C4-O5-C6 90°; C4-O5-C6-F7 -57°; C2-C4-S10-C11 74°; hydrogen bond O3-H···N12 1.83 Å | 0.00
- 2: O1-C2-O3-H16 2°; O1-C2-C4-O5 24°; C2-C4-O5-C6 151°; C4-O5-C6-F7 -57°; C2-C4-S10-C11 -132° | 0.17
- 3: O1-C2-O3-H16 -2°; O1-C2-C4-O5 165°; C2-C4-O5-C6 130°; C4-O5-C6-F7 58°; C2-C4-S10-C11 57° | 0.71
- 4: O1-C2-O3-H16 2°; O1-C2-C4-O5 31°; C2-C4-O5-C6 86°; C4-O5-C6-F7 -55°; C2-C4-S10-C11 -157° | 1.49
- 5: O1-C2-O3-H16 -2°; O1-C2-C4-O5 141°; C2-C4-O5-C6 -69°; C4-O5-C6-F7 35°; C2-C4-S10-C11 -169° | 2.31

**O=C(O)[C@H](OCC(F)F)Sc1ncnc(C(F)(F)F)n1**

- 1: O1-C2-O3-H21 -1°; O1-C2-C4-O5 129°; C2-C4-O5-C6 99°; C4-O5-C6-C7 160°; O5-C6-C7-F8 173° | 0.00
- 2: O1-C2-O3-H21 -179°; O1-C2-C4-O5 -170°; C2-C4-O5-C6 94°; C4-O5-C6-C7 -175°; O5-C6-C7-F8 64°; hydrogen bond O3-H···O5 1.99 Å | 0.42
- 3: O1-C2-O3-H21 -177°; O1-C2-C4-O5 170°; C2-C4-O5-C6 158°; C4-O5-C6-C7 -91°; O5-C6-C7-F8 -56°; hydrogen bond O3-H···O5 1.94 Å | 1.05
- 4: O1-C2-O3-H21 -174°; O1-C2-C4-O5 174°; C2-C4-O5-C6 133°; C4-O5-C6-C7 71°; O5-C6-C7-F8 -77°; hydrogen bond O3-H···O5 1.95 Å | 2.02

**O=C(O)[C@H](Sc1nncs1)[C@H]1CC[C@H]2NCNC[C@@]2(/C=N/O)N1**

- 1: O1-C2-O3-H24 1°; O1-C2-C4-S5 76°; C2-C4-S5-C6 -67°; C4-S5-C6-N7 -73°; C2-C4-C11-C12 176°; C4 on C11 equatorial; N15 on C14 axial; C18 on C19 equatorial; C20 on C19 axial; C13 on C14 equatorial; C20 on C19 equatorial; N23 on C19 axial | 0.00
- 2: O1-C2-O3-H24 178°; O1-C2-C4-S5 -118°; C2-C4-S5-C6 -82°; C4-S5-C6-N7 29°; C2-C4-C11-C12 179°; C4 on C11 equatorial; N15 on C14 axial; C18 on C19 equatorial; C20 on C19 axial; C13 on C14 equatorial; C20 on C19 equatorial; N23 on C19 axial; hydrogen bond O3-H···N7 1.77 Å | 0.96
- 3: O1-C2-O3-H24 -2°; O1-C2-C4-S5 99°; C2-C4-S5-C6 101°; C4-S5-C6-N7 12°; C2-C4-C11-C12 -171°; C4 on C11 equatorial; N15 on C14 axial; C18 on C19 equatorial; C20 on C19 axial; C13 on C14 equatorial; C20 on C19 equatorial; N23 on C19 axial; hydrogen bond N23-H···O1 2.19 Å | 1.72
- 4: O1-C2-O3-H24 3°; O1-C2-C4-S5 -30°; C2-C4-S5-C6 -61°; C4-S5-C6-N7 -2°; C2-C4-C11-C12 163°; C4 on C11 equatorial; N15 on C14 axial; C18 on C19 equatorial; C20 on C19 axial; C13 on C14 equatorial; C20 on C19 equatorial; N23 on C19 axial | 3.55
- 5: O1-C2-O3-H24 179°; O1-C2-C4-S5 -163°; C2-C4-S5-C6 67°; C4-S5-C6-N7 -3°; C2-C4-C11-C12 169°; C4 on C11 equatorial; N15 on C14 axial; C18 on C19 equatorial; C20 on C19 axial; C13 on C14 equatorial; C20 on C19 equatorial; N23 on C19 axial; hydrogen bond N23-H···O1 2.13 Å | 4.83